Geometry, computed (gas phase, Å, at the energy minimum)

19
C9H5N3O2
N 0.73 1.89 -0.34
C 1.38 0.07 1.24
N -2.05 0.68 -2.26
C -0.77 -1.34 0.01
C -0.22 2.04 -1.31
C 0.62 0.64 0.23
O -2.33 1.59 -3.03
N 2.41 -2.37 3.50
H -1.58 -1.87 -0.46
H -0.24 -2.92 1.35
O -2.63 -0.40 -2.20
H 2.20 0.59 1.72
C 1.80 -1.86 2.66
C -0.96 0.88 -1.36
C -0.45 -0.04 -0.39
C 1.04 -1.22 1.62
C -0.02 -1.92 1.01
H -0.33 2.94 -1.89
H 1.41 2.59 -0.10

Structure: N#Cc1ccc2c([N+](=O)[O-])c[nH]c2c1

17
C9H6N2
H 2.58 0.67 0.51
H 0.25 -2.70 -2.62
C -1.33 0.34 0.39
H -1.78 -1.70 -1.56
C 0.90 -0.35 -0.39
H 2.42 -1.50 -1.58
N -0.85 -1.42 -1.32
H -2.41 0.26 0.38
H 1.15 2.08 1.95
C -1.50 2.08 2.09
C 1.39 -1.31 -1.33
C -0.70 1.24 1.24
C -0.51 -0.45 -0.41
C 1.50 0.57 0.47
N -2.14 2.75 2.78
C 0.71 1.36 1.28
C 0.31 -1.93 -1.88

Structure: N#Cc1ccc2cc[nH]c2c1

23
C10H8N2O3
C -0.59 -2.30 1.28
N -3.54 -0.58 -0.05
H 2.88 -0.12 0.70
C -0.67 0.74 -0.74
H -4.54 -0.69 -0.01
H -3.18 0.34 0.12
N 0.69 -1.85 1.30
C -1.37 -1.44 0.55
H -1.62 0.97 -1.19
C 0.78 -0.69 0.57
C -0.51 -0.39 0.07
H 0.32 2.41 -1.64
O -3.34 -2.74 0.60
C 1.70 1.23 -0.48
C 2.88 2.07 -0.76
H 1.46 -2.30 1.77
H 3.44 3.59 -1.67
C -2.82 -1.66 0.38
O 2.60 3.13 -1.55
H -0.89 -3.20 1.78
C 1.89 0.11 0.31
C 0.43 1.54 -1.01
O 3.99 1.86 -0.33

Structure: NC(=O)c1c[nH]c2cc(C(=O)O)ccc12

27
C12H12N2O
C -0.73 0.54 0.75
H 3.69 -0.48 -1.39
C -0.98 -0.78 0.33
C 0.94 -0.77 -1.09
H 0.59 2.23 0.53
C 2.44 -0.70 -3.21
C 3.30 -1.20 -2.10
O -1.29 3.17 2.02
H 3.95 -2.04 -2.29
H -3.01 1.38 3.90
H 2.05 1.08 -1.08
H -3.51 -0.34 2.34
C 1.82 -1.46 -2.07
H 2.23 0.36 -3.26
N -2.82 2.22 3.39
H -0.37 -2.46 -0.89
C -2.59 -0.21 1.78
C 1.19 0.55 -0.67
H -2.79 3.07 3.94
N -2.12 -1.21 0.97
H 1.52 -2.48 -2.29
C -1.91 2.18 2.36
C -1.77 0.88 1.68
H 2.50 -1.20 -4.17
C 0.38 1.21 0.23
H -2.56 -2.10 0.84
C -0.16 -1.45 -0.58

Structure: NC(=O)c1c[nH]c2cc(C3CC3)ccc12